**Calculated reaction enthalpies from bond strengths (isolated molecules, 298.15 K, bond dissociation enthalpies in kJ/mol, ±1.9 kJ/mol)**

Clc1cc(Br)[nH]n1 + methane (C) → chloromethane (CCl) + Brc1ccn[nH]1
Broken: Cl-C in Clc1cc(Br)[nH]n1 415, C-H in methane (C) 438
Formed: Cl-C in chloromethane (CCl) 350, C-H in Brc1ccn[nH]1 491
ΔH = 853 - 841 = 12 kJ/mol